# Calculated conformers (gas phase, atoms numbered as in the SMILES, hydrogens last, ±0.004 eV)

## C#C[C@@H]1CN[C@@H]2C[C@@H](S(C)(=O)=O)CC[C@H]12

conformer,shape,ΔE (eV)
1,C7-C8-S9-C10 -174°; N5 on C6 axial; S9 on C8 equatorial; C3 on C15 equatorial,0.000
2,C7-C8-S9-C10 -66°; N5 on C6 axial; S9 on C8 equatorial; C3 on C15 equatorial,0.008
3,C7-C8-S9-C10 -61°; N5 on C6 axial; S9 on C8 equatorial; C3 on C15 equatorial,0.067
4,C7-C8-S9-C10 -174°; N5 on C6 axial; S9 on C8 equatorial; C3 on C15 equatorial,0.080
5,C7-C8-S9-C10 -167°,0.148

## C#C[C@@H]1CN[C@@H]2C[C@H](S(C)(=O)=O)CC[C@H]12

conformer,shape,ΔE (eV)
1,C7-C8-S9-C10 56°; N5 on C6 axial; S9 on C8 axial; C3 on C15 equatorial; hydrogen bond N5-H···O12 2.00 Å,0.000
2,C7-C8-S9-C10 170°; N5 on C6 axial; S9 on C8 axial; C3 on C15 equatorial; hydrogen bond N5-H···O11 2.08 Å,0.009
3,C7-C8-S9-C10 175°; N5 on C6 equatorial; S9 on C8 equatorial; C3 on C15 axial,0.024
4,C7-C8-S9-C10 64°; N5 on C6 equatorial; S9 on C8 equatorial; C3 on C15 axial,0.042
5,C7-C8-S9-C10 56°,0.060

## C#C[C@@H]1CN[C@H]2C[C@@H](S(C)(=O)=O)CC[C@@H]12

conformer,shape,ΔE (eV)
1,C7-C8-S9-C10 -62°; N5 on C6 equatorial; S9 on C8 equatorial; C3 on C15 axial,0.000
2,C7-C8-S9-C10 -175°; N5 on C6 equatorial; S9 on C8 equatorial; C3 on C15 axial,0.016
3,C7-C8-S9-C10 60°; N5 on C6 equatorial; S9 on C8 equatorial; C3 on C15 axial,0.026
4,C7-C8-S9-C10 -65°; N5 on C6 equatorial; S9 on C8 equatorial; C3 on C15 axial,0.029
5,C7-C8-S9-C10 -52°; N5 on C6 axial; S9 on C8 axial; C3 on C15 equatorial; hydrogen bond N5-H···O11 2.04 Å,0.036